Calculated bonds broken and formed (gas phase, 298.15 K, bond dissociation enthalpies in kcal/mol, machine-learned potential, ±0.6 kcal/mol)

CC(C)C1CNC1=O + OO -> CC(C)C1C(=O)NC1O + O
Broken: C-H in CC(C)C1CNC1=O 98.0, O-O in OO 50.1
Formed: C-O in CC(C)C1C(=O)NC1O 99.1, H-O in O 118.6
ΔH = 148.1 - 217.7 = -69.6 kcal/mol

OCc1cccc(C2CC2)c1 + CCl -> COCc1cccc(C2CC2)c1 + Cl
Broken: O-H in OCc1cccc(C2CC2)c1 104.9, C-Cl in CCl 83.6
Formed: O-C in COCc1cccc(C2CC2)c1 83.5, H-Cl in Cl 103.0
ΔH = 188.5 - 186.5 = 2.0 kcal/mol

Cc1ccc(CC(=O)c2ccco2)cc1 + CCl -> CCC(=O)c1ccco1 + Cc1ccc(Cl)cc1
Broken: C-C in Cc1ccc(CC(=O)c2ccco2)cc1 96.8, C-Cl in CCl 83.6
Formed: C-C in CCC(=O)c1ccco1 84.3, C-Cl in Cc1ccc(Cl)cc1 97.2
ΔH = 180.4 - 181.5 = -1.1 kcal/mol